# Calculated conformers (gas phase, atoms numbered as in the SMILES, hydrogens last, ±0.004 eV)

## C#CCCC(=O)O/N=C\Cc1ccccc1

conformer: shape | relative energy (eV)
1: C2-C3-C4-C5 179°; C3-C4-C5-O6 -3°; C4-C5-O7-N8 1°; C5-O7-N8-C9 -180°; N8-C9-C10-C11 -97° | 0.000
2: C2-C3-C4-C5 179°; C3-C4-C5-O6 0°; C4-C5-O7-N8 1°; C5-O7-N8-C9 177°; N8-C9-C10-C11 -90° | 0.001
3: C2-C3-C4-C5 180°; C3-C4-C5-O6 0°; C4-C5-O7-N8 -1°; C5-O7-N8-C9 -176°; N8-C9-C10-C11 89° | 0.002
4: C2-C3-C4-C5 180°; C3-C4-C5-O6 -1°; C4-C5-O7-N8 -180°; C5-O7-N8-C9 -177°; N8-C9-C10-C11 -111° | 0.037
5: C2-C3-C4-C5 -73°; C3-C4-C5-O6 -10°; C4-C5-O7-N8 3°; C5-O7-N8-C9 179°; N8-C9-C10-C11 -94° | 0.039

## CN(C)c1ccc(C2CC2)[nH]1

1: C1-N2-C4-C5 115°; C6-C7-C8-C9 -99° | 0.000
2: C1-N2-C4-C5 -11°; C6-C7-C8-C9 -135° | 0.042

## CC(C)(C)c1ccnnc1

conformer: shape; relative energy (eV)
1: C1-C2-C5-C6 0°; 0.000
2: C1-C2-C5-C6 -180°; 0.014

## CC(=O)[C@H](C#N)CC1CC1

conformer: shape | relative energy (eV)
1: C1-C2-C4-C5 11°; C2-C4-C7-C8 65°; C4-C7-C8-C9 -86° | 0.000
2: C1-C2-C4-C5 -38°; C2-C4-C7-C8 -173°; C4-C7-C8-C9 151° | 0.021
3: C1-C2-C4-C5 25°; C2-C4-C7-C8 -175°; C4-C7-C8-C9 150° | 0.023
4: C1-C2-C4-C5 -32°; C2-C4-C7-C8 66°; C4-C7-C8-C9 155° | 0.032
5: C1-C2-C4-C5 12°; C2-C4-C7-C8 59°; C4-C7-C8-C9 82° | 0.033

## C=C[C@H](OC/C=C/C=O)C(F)(F)F

1: C1-C2-C3-O4 -121°; C2-C3-O4-C5 75°; C3-O4-C5-C6 81°; O4-C5-C6-C7 7°; C6-C7-C8-O9 179° | 0.000
2: C1-C2-C3-O4 -123°; C2-C3-O4-C5 75°; C3-O4-C5-C6 -177°; O4-C5-C6-C7 1°; C6-C7-C8-O9 -179° | 0.001
3: C1-C2-C3-O4 -120°; C2-C3-O4-C5 74°; C3-O4-C5-C6 70°; O4-C5-C6-C7 -129°; C6-C7-C8-O9 179° | 0.001
4: C1-C2-C3-O4 -128°; C2-C3-O4-C5 144°; C3-O4-C5-C6 -80°; O4-C5-C6-C7 -3°; C6-C7-C8-O9 -178° | 0.005
5: C1-C2-C3-O4 8°; C2-C3-O4-C5 86°; C3-O4-C5-C6 -171°; O4-C5-C6-C7 3°; C6-C7-C8-O9 -179° | 0.009

## C=C[C@H](OC/C=C\C=O)C(F)(F)F

1: C1-C2-C3-O4 -118°; C2-C3-O4-C5 76°; C3-O4-C5-C6 -178°; O4-C5-C6-C7 179°; C6-C7-C8-O9 2° | 0.000
2: C1-C2-C3-O4 9°; C2-C3-O4-C5 84°; C3-O4-C5-C6 -178°; O4-C5-C6-C7 178°; C6-C7-C8-O9 2° | 0.016
3: C1-C2-C3-O4 -123°; C2-C3-O4-C5 69°; C3-O4-C5-C6 69°; O4-C5-C6-C7 -125°; C6-C7-C8-O9 178° | 0.020
4: C1-C2-C3-O4 -5°; C2-C3-O4-C5 142°; C3-O4-C5-C6 -177°; O4-C5-C6-C7 177°; C6-C7-C8-O9 1° | 0.028
5: C1-C2-C3-O4 -130°; C2-C3-O4-C5 143°; C3-O4-C5-C6 -176°; O4-C5-C6-C7 177°; C6-C7-C8-O9 1° | 0.044